# Conformers, calculated (gas phase, atoms numbered as in the SMILES, hydrogens last, ±0.004 eV)

## C[C@@H](NS(=O)(=O)[C@@H]1CCCN1)Oc1ncnn1/C=N\O

| conformer | shape | relative energy (eV) |
| --- | --- | --- |
| 1 | C1-C2-N3-S4 -150°; C2-N3-S4-O5 7°; N3-S4-C7-C8 61°; C1-C2-O12-C13 84°; C2-O12-C13-N14 -6°; hydrogen bond O20-H···N16 1.82 Å | 0.000 |
| 2 | C1-C2-N3-S4 -172°; C2-N3-S4-O5 4°; N3-S4-C7-C8 -69°; C1-C2-O12-C13 93°; C2-O12-C13-N14 -15°; hydrogen bond O20-H···N16 1.82 Å | 0.100 |
| 3 | C1-C2-N3-S4 55°; C2-N3-S4-O5 4°; N3-S4-C7-C8 -169°; C1-C2-O12-C13 170°; C2-O12-C13-N14 -3°; hydrogen bond O20-H···N16 1.82 Å | 0.121 |
| 4 | C1-C2-N3-S4 -82°; C2-N3-S4-O5 27°; N3-S4-C7-C8 178°; C1-C2-O12-C13 167°; C2-O12-C13-N14 -11°; hydrogen bond N11-H···N14 2.13 Å | 0.122 |
| 5 | C1-C2-N3-S4 -99°; C2-N3-S4-O5 16°; N3-S4-C7-C8 -72°; C1-C2-O12-C13 164°; C2-O12-C13-N14 -11° | 0.130 |

## CC#C[C@@H](O)/C=C/C(=O)c1ccc(F)cc1

| conformer | shape | relative energy (eV) |
| --- | --- | --- |
| 1 | C3-C4-O5-H21 -41°; C3-C4-C6-C7 -121°; C6-C7-C8-O9 12°; C7-C8-C10-C11 14° | 0.000 |
| 2 | C3-C4-O5-H21 -39°; C3-C4-C6-C7 -121°; C6-C7-C8-O9 -7°; C7-C8-C10-C11 168° | 0.001 |
| 3 | C3-C4-O5-H21 -49°; C3-C4-C6-C7 7°; C6-C7-C8-O9 -18°; C7-C8-C10-C11 -15° | 0.036 |
| 4 | C3-C4-O5-H21 46°; C3-C4-C6-C7 -129°; C6-C7-C8-O9 150°; C7-C8-C10-C11 151° | 0.045 |
| 5 | C3-C4-O5-H21 -49°; C3-C4-C6-C7 12°; C6-C7-C8-O9 -148°; C7-C8-C10-C11 31° | 0.051 |

## CC#C[C@@H](O)/C=C\C(=O)c1ccc(F)cc1

| conformer | shape | relative energy (eV) |
| --- | --- | --- |
| 1 | C3-C4-O5-H21 -168°; C3-C4-C6-C7 160°; C6-C7-C8-O9 27°; C7-C8-C10-C11 -167°; hydrogen bond O5-H···O9 2.02 Å | 0.000 |
| 2 | C3-C4-O5-H21 -168°; C3-C4-C6-C7 161°; C6-C7-C8-O9 26°; C7-C8-C10-C11 -164°; hydrogen bond O5-H···O9 2.01 Å | 0.001 |
| 3 | C3-C4-O5-H21 63°; C3-C4-C6-C7 -58°; C6-C7-C8-O9 -34°; C7-C8-C10-C11 -15°; hydrogen bond O5-H···O9 1.89 Å | 0.022 |
| 4 | C3-C4-O5-H21 63°; C3-C4-C6-C7 -98°; C6-C7-C8-O9 17°; C7-C8-C10-C11 -161°; hydrogen bond O5-H···O9 1.81 Å | 0.052 |

## CCc1ccnc(C(C)(C)C)n1

| conformer | shape | relative energy (eV) |
| --- | --- | --- |
| 1 | C1-C2-C3-C4 113°; N6-C7-C8-C9 -116° | 0.000 |
| 2 | C1-C2-C3-C4 109°; N6-C7-C8-C9 111° | 0.001 |
| 3 | C1-C2-C3-C4 -110°; N6-C7-C8-C9 -161° | 0.009 |

## N#C[C@@]12CCCC[C@@H](Sc3ncncn3)[C@@H]1CCC2

| conformer | shape | relative energy (eV) |
| --- | --- | --- |
| 1 | C7-C8-S9-C10 -73°; C8-S9-C10-N11 177° | 0.000 |
| 2 | C7-C8-S9-C10 -137°; C8-S9-C10-N11 3° | 0.043 |
| 3 | C7-C8-S9-C10 62°; C8-S9-C10-N11 2° | 0.070 |
| 4 | C7-C8-S9-C10 -120°; C8-S9-C10-N11 -1° | 0.095 |
| 5 | C7-C8-S9-C10 64°; C8-S9-C10-N11 1° | 0.097 |

## N#C[C@@]12CCCC[C@@H](Sc3ncncn3)[C@H]1CCC2

| conformer | shape | relative energy (eV) |
| --- | --- | --- |
| 1 | C7-C8-S9-C10 -137°; C8-S9-C10-N11 178° | 0.000 |
| 2 | C7-C8-S9-C10 -86°; C8-S9-C10-N11 0° | 0.043 |
| 3 | C7-C8-S9-C10 -142°; C8-S9-C10-N11 -1° | 0.162 |
| 4 | C7-C8-S9-C10 -83°; C8-S9-C10-N11 1° | 0.175 |